## Conformers, computed (gas phase, atoms numbered as in the SMILES, hydrogens last, from a machine-learned potential, ±0.1 kcal/mol)

### C=C(CN)CO/C=C/C#N

{"conformer": "1", "shape": "C1-C2-C3-N4 -119°; C2-C3-N4-H15 -169°; C1-C2-C5-O6 -120°; C2-C5-O6-C7 -177°; C5-O6-C7-C8 -1°", "energy_above_the_lowest_kcal_per_mol": 0.00}
{"conformer": "2", "shape": "C1-C2-C3-N4 0°; C2-C3-N4-H15 62°; C1-C2-C5-O6 -121°; C2-C5-O6-C7 -179°; C5-O6-C7-C8 0°", "energy_above_the_lowest_kcal_per_mol": 0.86}
{"conformer": "3", "shape": "C1-C2-C3-N4 -116°; C2-C3-N4-H15 -168°; C1-C2-C5-O6 -118°; C2-C5-O6-C7 69°; C5-O6-C7-C8 -175°", "energy_above_the_lowest_kcal_per_mol": 0.92}
{"conformer": "4", "shape": "C1-C2-C3-N4 -5°; C2-C3-N4-H15 -70°; C1-C2-C5-O6 138°; C2-C5-O6-C7 -72°; C5-O6-C7-C8 1°", "energy_above_the_lowest_kcal_per_mol": 1.14}
{"conformer": "5", "shape": "C1-C2-C3-N4 -3°; C2-C3-N4-H15 60°; C1-C2-C5-O6 -8°; C2-C5-O6-C7 -80°; C5-O6-C7-C8 5°", "energy_above_the_lowest_kcal_per_mol": 1.64}

### N=C(F)CBr

{"conformer": "1", "shape": "N1-C2-C4-Br5 -114°", "energy_above_the_lowest_kcal_per_mol": 0.00}
{"conformer": "2", "shape": "N1-C2-C4-Br5 -112°", "energy_above_the_lowest_kcal_per_mol": 2.20}

### CN(C)C[SiH2]C(=O)O

{"conformer": "1", "shape": "C1-N2-C4-Si5 -74°; N2-C4-Si5-C6 -40°; C4-Si5-C6-O7 -165°; Si5-C6-O8-H19 1°; hydrogen bond O8-H···N2 1.80 Å", "energy_above_the_lowest_kcal_per_mol": 0.00}
{"conformer": "2", "shape": "C1-N2-C4-Si5 151°; N2-C4-Si5-C6 -70°; C4-Si5-C6-O7 -35°; Si5-C6-O8-H19 179°", "energy_above_the_lowest_kcal_per_mol": 2.75}
{"conformer": "3", "shape": "C1-N2-C4-Si5 -176°; N2-C4-Si5-C6 -86°; C4-Si5-C6-O7 -30°; Si5-C6-O8-H19 178°", "energy_above_the_lowest_kcal_per_mol": 3.07}
{"conformer": "4", "shape": "C1-N2-C4-Si5 -162°; N2-C4-Si5-C6 179°; C4-Si5-C6-O7 9°; Si5-C6-O8-H19 -179°", "energy_above_the_lowest_kcal_per_mol": 3.26}
{"conformer": "5", "shape": "C1-N2-C4-Si5 -162°; N2-C4-Si5-C6 179°; C4-Si5-C6-O7 -159°; Si5-C6-O8-H19 179°", "energy_above_the_lowest_kcal_per_mol": 3.72}

### CO[C@H]1N[C@H]([N+](=O)[O-])N[C@@H](F)[C@H]1/C=C\c1cnns1

{"conformer": "1", "shape": "C1-O2-C3-N4 168°; N4-C5-N6-O7 6°; C10-C12-C13-C14 -110°; C13-C14-C15-C16 46°", "energy_above_the_lowest_kcal_per_mol": 0.00}
{"conformer": "2", "shape": "C1-O2-C3-N4 172°; N4-C5-N6-O7 -61°; C10-C12-C13-C14 -98°; C13-C14-C15-C16 -163°; O2 on C3 equatorial; N6 on C5 axial; F11 on C10 equatorial; C13 on C12 axial", "energy_above_the_lowest_kcal_per_mol": 1.08}
{"conformer": "3", "shape": "C1-O2-C3-N4 68°; N4-C5-N6-O7 -68°; C10-C12-C13-C14 -137°; C13-C14-C15-C16 173°; O2 on C3 axial; N6 on C5 equatorial; F11 on C10 axial; C13 on C12 equatorial", "energy_above_the_lowest_kcal_per_mol": 1.16}
{"conformer": "4", "shape": "C1-O2-C3-N4 67°; N4-C5-N6-O7 -67°; C10-C12-C13-C14 -122°; C13-C14-C15-C16 -48°; O2 on C3 axial; N6 on C5 equatorial; F11 on C10 axial; C13 on C12 equatorial", "energy_above_the_lowest_kcal_per_mol": 2.13}

### CO[C@H]1N[C@H]([N+](=O)[O-])N[C@@H](F)[C@@H]1/C=C/c1cnns1

{"conformer": "1", "shape": "C1-O2-C3-N4 173°; N4-C5-N6-O7 33°; C10-C12-C13-C14 119°; C13-C14-C15-C16 180°; O2 on C3 axial; N6 on C5 equatorial; F11 on C10 axial; C13 on C12 axial", "energy_above_the_lowest_kcal_per_mol": 0.00}
{"conformer": "2", "shape": "C1-O2-C3-N4 68°; N4-C5-N6-O7 37°; C10-C12-C13-C14 -32°; C13-C14-C15-C16 179°; O2 on C3 axial; N6 on C5 equatorial; F11 on C10 axial; C13 on C12 axial", "energy_above_the_lowest_kcal_per_mol": 1.08}
{"conformer": "3", "shape": "C1-O2-C3-N4 66°; N4-C5-N6-O7 36°; C10-C12-C13-C14 -29°; C13-C14-C15-C16 -24°; O2 on C3 axial; N6 on C5 equatorial; F11 on C10 axial; C13 on C12 axial", "energy_above_the_lowest_kcal_per_mol": 2.16}
{"conformer": "4", "shape": "C1-O2-C3-N4 78°; N4-C5-N6-O7 -66°; C10-C12-C13-C14 121°; C13-C14-C15-C16 -179°; O2 on C3 equatorial; N6 on C5 axial; F11 on C10 equatorial; C13 on C12 equatorial", "energy_above_the_lowest_kcal_per_mol": 3.94}
{"conformer": "5", "shape": "C1-O2-C3-N4 73°; N4-C5-N6-O7 -117°; C10-C12-C13-C14 120°; C13-C14-C15-C16 -178°; O2 on C3 equatorial; N6 on C5 axial; F11 on C10 equatorial; C13 on C12 equatorial", "energy_above_the_lowest_kcal_per_mol": 4.05}

### CO[C@H]1N[C@H]([N+](=O)[O-])N[C@@H](F)[C@@H]1/C=C\c1cnns1

{"conformer": "1", "shape": "C1-O2-C3-N4 83°; N4-C5-N6-O7 -175°; C10-C12-C13-C14 138°; C13-C14-C15-C16 -167°", "energy_above_the_lowest_kcal_per_mol": 0.00}
{"conformer": "2", "shape": "C1-O2-C3-N4 67°; N4-C5-N6-O7 -17°; C10-C12-C13-C14 98°; C13-C14-C15-C16 -31°; O2 on C3 axial; N6 on C5 equatorial; F11 on C10 axial; C13 on C12 axial", "energy_above_the_lowest_kcal_per_mol": 1.14}
{"conformer": "3", "shape": "C1-O2-C3-N4 164°; N4-C5-N6-O7 -122°; C10-C12-C13-C14 115°; C13-C14-C15-C16 -45°", "energy_above_the_lowest_kcal_per_mol": 2.54}
{"conformer": "4", "shape": "C1-O2-C3-N4 171°; N4-C5-N6-O7 -21°; C10-C12-C13-C14 133°; C13-C14-C15-C16 40°; O2 on C3 axial; N6 on C5 equatorial; F11 on C10 axial; C13 on C12 axial", "energy_above_the_lowest_kcal_per_mol": 3.37}
{"conformer": "5", "shape": "C1-O2-C3-N4 66°; N4-C5-N6-O7 -69°; C10-C12-C13-C14 112°; C13-C14-C15-C16 -46°", "energy_above_the_lowest_kcal_per_mol": 5.14}